Enthalpies of homolysis of COC(=O)N1CCOC(NC(C)=O)C1 (calculated, gas phase, 298.15 K, ±0.6 kcal/mol)

bond	radicals formed	enthalpy of homolysis (kcal/mol)
C-O	methyl radical, [CH3] + CC(=O)NC1CN(C([O])=O)CCO1	86.3
C-C	COC(=O)N1CCOC(N[C]=O)C1 + methyl radical, [CH3]	89.1
C-H	COC(=O)N1[CH]C(NC(C)=O)OCC1 + hydrogen atom, [H]	93.8
C-H	COC(=O)N1CCO[C](NC(C)=O)C1 + hydrogen atom, [H]	94.6
C-H	COC(=O)N1[CH]COC(NC(C)=O)C1 + hydrogen atom, [H]	94.6
C-N	COC(=O)N1CCOC([NH])C1 + acetyl radical, C[C]=O	95.2
C-N	CO[C]=O + CC(=O)NC1C[N]CCO1	96.8
C-N	COC(=O)N1C[CH]OCC1 + CC([NH])=O	96.8
C-H	COC(=O)N1C[CH]OC(NC(C)=O)C1 + hydrogen atom, [H]	98.2
C-H	[CH2]C(=O)NC1CN(C(=O)OC)CCO1 + hydrogen atom, [H]	98.5
C-O	methoxy radical, C[O] + CC(=O)NC1CN([C]=O)CCO1	98.6
C-H	[CH2]OC(=O)N1CCOC(NC(C)=O)C1 + hydrogen atom, [H]	99.4
N-H	COC(=O)N1CCOC([N]C(C)=O)C1 + hydrogen atom, [H]	107.8